Reaction enthalpies from bond strengths, calculated (gas phase, 298.15 K, bond dissociation enthalpies in kcal/mol, ±0.5 kcal/mol)

FC(F)(F)OC1CS1 + ammonia (N) → NOC(F)(F)F + C1CS1; broken O-C in FC(F)(F)OC1CS1 98.6, N-H in ammonia (N) 107.2; formed O-N in NOC(F)(F)F 66.6, C-H in C1CS1 101.5; ΔH 205.8 - 168.1 = 37.7 kcal/mol